Conformers (calculated, isolated molecules, atoms numbered as in the SMILES, hydrogens last, from a machine-learned potential, ±0.1 kcal/mol)

**CP(C)CC(=O)/N=C/S(C)(=O)=O**

| conformer | shape | ΔE (kcal/mol) |
| --- | --- | --- |
| 1 | C1-P2-C4-C5 44°; P2-C4-C5-O6 80°; C4-C5-N7-C8 -133°; N7-C8-S9-C10 5° | 0.00 |
| 2 | C1-P2-C4-C5 -74°; P2-C4-C5-O6 89°; C4-C5-N7-C8 -130°; N7-C8-S9-C10 7° | 0.96 |

**CP(C)CC(=O)/N=C\S(C)(=O)=O**

| conformer | shape | ΔE (kcal/mol) |
| --- | --- | --- |
| 1 | C1-P2-C4-C5 -47°; P2-C4-C5-O6 -78°; C4-C5-N7-C8 109°; N7-C8-S9-C10 83° | 0.00 |
| 2 | C1-P2-C4-C5 73°; P2-C4-C5-O6 -83°; C4-C5-N7-C8 109°; N7-C8-S9-C10 82° | 1.05 |
| 3 | C1-P2-C4-C5 76°; P2-C4-C5-O6 82°; C4-C5-N7-C8 -109°; N7-C8-S9-C10 -83° | 1.58 |
| 4 | C1-P2-C4-C5 47°; P2-C4-C5-O6 13°; C4-C5-N7-C8 107°; N7-C8-S9-C10 82° | 1.82 |

**CP(C)CC(=O)/N=C/[SiH3]**

| conformer | shape | ΔE (kcal/mol) |
| --- | --- | --- |
| 1 | C1-P2-C4-C5 -41°; P2-C4-C5-O6 -80°; C4-C5-N7-C8 136° | 0.00 |
| 2 | C1-P2-C4-C5 45°; P2-C4-C5-O6 81°; C4-C5-N7-C8 -132° | 0.02 |
| 3 | C1-P2-C4-C5 -177°; P2-C4-C5-O6 91°; C4-C5-N7-C8 113° | 0.76 |
| 4 | C1-P2-C4-C5 -82°; P2-C4-C5-O6 -92°; C4-C5-N7-C8 135° | 1.73 |
| 5 | C1-P2-C4-C5 94°; P2-C4-C5-O6 117°; C4-C5-N7-C8 127° | 1.75 |